## Isomers, calculated (gas phase, 298.15 K)

### C9H16O (±0.2 kcal/mol)

isomer,enthalpy above the lowest of these (kcal/mol)
C/C=C\[C@H](C=O)C(C)(C)C,0.9
C/C=C/[C@H](C=O)C(C)(C)C,0.0

### C9H19N3O4S2 (±0.3 kcal/mol)

isomer,enthalpy above the lowest of these (kcal/mol)
NS(=O)(=O)[C@H]1NCCCC[C@H]1O[C@@H]1ONC[C@H]1S,0.8
NS(=O)(=O)[C@H]1NCCCC[C@H]1O[C@H]1ONC[C@H]1S,0.7
NS(=O)(=O)[C@H]1NCCCC[C@H]1O[C@@H]1ONC[C@@H]1S,0.0

### C12H15F2NS (±0.7 kcal/mol)

isomer,enthalpy above the lowest of these (kcal/mol)
FC(F)c1cc(/C=C\[C@H]2CCCNC2)cs1,21.7
FC(F)N1CCC[C@H](Sc2ccccc2)C1,0.0